## Computed electron affinities of radicals (gas phase, 298.15 K, ±0.5 kcal/mol)

radical: anion, electron affinity (kcal/mol)
- [O]NCc1nnns1: [O-]NCc1nnns1, 46.5
- O[N]Cc1nnns1: O[N-]Cc1nnns1, 32.7